Electron affinities of radicals (computed, gas phase, 298.15 K, from a machine-learned potential, ±0.6 kcal/mol)

radical,anion,electron affinity (kcal/mol)
[NH]c1ccc(C2C3C=CC=CC32)cc1,[NH-]c1ccc(C2C3C=CC=CC32)cc1,37.9